Calculated enthalpies of isomers of C11H11NO2S (gas phase, 298.15 K, machine-learned potential, ±1 kJ/mol):

isomer	relative enthalpy (kJ/mol)
O=[N+]([O-])c1ccc(/C=C/[C@H]2C[C@@H]2S)cc1	0
O=[N+]([O-])c1ccc(/C=C/[C@H]2C[C@H]2S)cc1	1
O=[N+]([O-])c1ccc(/C=C\[C@H]2C[C@@H]2S)cc1	7
O=[N+]([O-])c1ccc(/C=C\[C@H]2C[C@H]2S)cc1	10